Bond strengths (computed, gas phase, 298.15 K, some bonds left out, machine-learned potential, ±0.02 eV)

NC(CO)C(=O)OCCO:

{"bond": "C-N", "radicals_formed": "amino radical, [NH2] + O=C([CH]CO)OCCO", "bond_dissociation_enthalpy_ev": 3.570}
{"bond": "C-C", "radicals_formed": "N[CH]C(=O)OCCO + [CH2]O", "bond_dissociation_enthalpy_ev": 3.005}
{"bond": "C-O", "radicals_formed": "[CH2]C(N)C(=O)OCCO + hydroxyl radical, [OH]", "bond_dissociation_enthalpy_ev": 4.185}
{"bond": "C-C", "radicals_formed": "N[CH]CO + O=[C]OCCO", "bond_dissociation_enthalpy_ev": 3.788}
{"bond": "C-O", "radicals_formed": "NC([C]=O)CO + [O]CCO", "bond_dissociation_enthalpy_ev": 4.318}
{"bond": "C-C", "radicals_formed": "[CH2]OC(=O)C(N)CO + [CH2]O", "bond_dissociation_enthalpy_ev": 3.769}
{"bond": "C-O", "radicals_formed": "[CH2]COC(=O)C(N)CO + hydroxyl radical, [OH]", "bond_dissociation_enthalpy_ev": 4.119}
{"bond": "N-H", "radicals_formed": "[NH]C(CO)C(=O)OCCO + hydrogen atom, [H]", "bond_dissociation_enthalpy_ev": 4.328}
{"bond": "C-H", "radicals_formed": "N[C](CO)C(=O)OCCO + hydrogen atom, [H]", "bond_dissociation_enthalpy_ev": 3.553}
{"bond": "C-H", "radicals_formed": "NC([CH]O)C(=O)OCCO + hydrogen atom, [H]", "bond_dissociation_enthalpy_ev": 4.123}
{"bond": "O-H", "radicals_formed": "NC(C[O])C(=O)OCCO + hydrogen atom, [H]", "bond_dissociation_enthalpy_ev": 4.595}
{"bond": "C-H", "radicals_formed": "NC(CO)C(=O)O[CH]CO + hydrogen atom, [H]", "bond_dissociation_enthalpy_ev": 4.329}
{"bond": "C-H", "radicals_formed": "NC(CO)C(=O)OC[CH]O + hydrogen atom, [H]", "bond_dissociation_enthalpy_ev": 4.143}
{"bond": "O-H", "radicals_formed": "NC(CO)C(=O)OCC[O] + hydrogen atom, [H]", "bond_dissociation_enthalpy_ev": 4.609}

COC(=O)CCC(C)S(C)(=O)=O:

{"bond": "C-O", "radicals_formed": "methyl radical, [CH3] + CC(CCC([O])=O)S(C)(=O)=O", "bond_dissociation_enthalpy_ev": 3.856}
{"bond": "C-O", "radicals_formed": "methoxy radical, C[O] + CC(CC[C]=O)S(C)(=O)=O", "bond_dissociation_enthalpy_ev": 4.395}
{"bond": "C-C", "radicals_formed": "CO[C]=O + [CH2]CC(C)S(C)(=O)=O", "bond_dissociation_enthalpy_ev": 4.140}
{"bond": "C-C", "radicals_formed": "[CH2]C(=O)OC + [CH2]C(C)S(C)(=O)=O", "bond_dissociation_enthalpy_ev": 3.747}
{"bond": "C-C", "radicals_formed": "[CH2]CC(=O)OC + C[CH]S(C)(=O)=O", "bond_dissociation_enthalpy_ev": 3.948}
{"bond": "C-C", "radicals_formed": "COC(=O)CC[CH]S(C)(=O)=O + methyl radical, [CH3]", "bond_dissociation_enthalpy_ev": 3.923}
{"bond": "C-S", "radicals_formed": "C[CH]CCC(=O)OC + C[S](=O)=O", "bond_dissociation_enthalpy_ev": 3.157}
{"bond": "C-S", "radicals_formed": "COC(=O)CCC(C)[S](=O)=O + methyl radical, [CH3]", "bond_dissociation_enthalpy_ev": 3.075}
{"bond": "C-H", "radicals_formed": "[CH2]OC(=O)CCC(C)S(C)(=O)=O + hydrogen atom, [H]", "bond_dissociation_enthalpy_ev": 4.341}
{"bond": "C-H", "radicals_formed": "COC(=O)[CH]CC(C)S(C)(=O)=O + hydrogen atom, [H]", "bond_dissociation_enthalpy_ev": 4.085}
{"bond": "C-H", "radicals_formed": "COC(=O)C[CH]C(C)S(C)(=O)=O + hydrogen atom, [H]", "bond_dissociation_enthalpy_ev": 4.206}
{"bond": "C-H", "radicals_formed": "COC(=O)CC[C](C)S(C)(=O)=O + hydrogen atom, [H]", "bond_dissociation_enthalpy_ev": 4.226}
{"bond": "C-H", "radicals_formed": "[CH2]C(CCC(=O)OC)S(C)(=O)=O + hydrogen atom, [H]", "bond_dissociation_enthalpy_ev": 4.383}
{"bond": "C-H", "radicals_formed": "[CH2]S(=O)(=O)C(C)CCC(=O)OC + hydrogen atom, [H]", "bond_dissociation_enthalpy_ev": 4.510}

NC(=O)Oc1ncno1:

{"bond": "C-N", "radicals_formed": "amino radical, [NH2] + O=[C]Oc1ncno1", "bond_dissociation_enthalpy_ev": 4.594}
{"bond": "C-O", "radicals_formed": "N[C]=O + [O]c1ncno1", "bond_dissociation_enthalpy_ev": 3.141}
{"bond": "C-O", "radicals_formed": "NC([O])=O + [c]1ncno1", "bond_dissociation_enthalpy_ev": 4.610}
{"bond": "N-H", "radicals_formed": "[NH]C(=O)Oc1ncno1 + hydrogen atom, [H]", "bond_dissociation_enthalpy_ev": 5.032}
{"bond": "C-H", "radicals_formed": "NC(=O)Oc1n[c]no1 + hydrogen atom, [H]", "bond_dissociation_enthalpy_ev": 5.165}

NC1CCCNC1:

{"bond": "C-N", "radicals_formed": "amino radical, [NH2] + [CH]1CCCNC1", "bond_dissociation_enthalpy_ev": 3.798}
{"bond": "N-H", "radicals_formed": "[NH]C1CCCNC1 + hydrogen atom, [H]", "bond_dissociation_enthalpy_ev": 4.350}
{"bond": "C-H", "radicals_formed": "N[C]1CCCNC1 + hydrogen atom, [H]", "bond_dissociation_enthalpy_ev": 3.992}
{"bond": "C-H", "radicals_formed": "NC1[CH]CCNC1 + hydrogen atom, [H]", "bond_dissociation_enthalpy_ev": 4.328}
{"bond": "C-H", "radicals_formed": "NC1C[CH]CNC1 + hydrogen atom, [H]", "bond_dissociation_enthalpy_ev": 4.332}
{"bond": "C-H", "radicals_formed": "NC1CC[CH]NC1 + hydrogen atom, [H]", "bond_dissociation_enthalpy_ev": 3.985}
{"bond": "N-H", "radicals_formed": "NC1CCC[N]C1 + hydrogen atom, [H]", "bond_dissociation_enthalpy_ev": 4.114}
{"bond": "C-H", "radicals_formed": "NC1[CH]NCCC1 + hydrogen atom, [H]", "bond_dissociation_enthalpy_ev": 3.984}

O=Cc1ccc(CO)cc1:

{"bond": "C-C", "radicals_formed": "formyl radical, [CH]=O + OCc1cc[c]cc1", "bond_dissociation_enthalpy_ev": 4.308}
{"bond": "C-C", "radicals_formed": "O=Cc1cc[c]cc1 + [CH2]O", "bond_dissociation_enthalpy_ev": 4.306}
{"bond": "C-O", "radicals_formed": "[CH2]c1ccc(C=O)cc1 + hydroxyl radical, [OH]", "bond_dissociation_enthalpy_ev": 3.474}
{"bond": "C-H", "radicals_formed": "O=[C]c1ccc(CO)cc1 + hydrogen atom, [H]", "bond_dissociation_enthalpy_ev": 3.944}
{"bond": "C-H", "radicals_formed": "O=Cc1[c]cc(CO)cc1 + hydrogen atom, [H]", "bond_dissociation_enthalpy_ev": 4.920}
{"bond": "C-H", "radicals_formed": "O=Cc1c[c]c(CO)cc1 + hydrogen atom, [H]", "bond_dissociation_enthalpy_ev": 4.889}
{"bond": "C-H", "radicals_formed": "O=Cc1ccc([CH]O)cc1 + hydrogen atom, [H]", "bond_dissociation_enthalpy_ev": 3.516}
{"bond": "O-H", "radicals_formed": "[O]Cc1ccc(C=O)cc1 + hydrogen atom, [H]", "bond_dissociation_enthalpy_ev": 4.552}

CC(=O)CCOC(=O)C=C[N+](=O)[O-]:

{"bond": "C-C", "radicals_formed": "methyl radical, [CH3] + O=[C]CCOC(=O)C=C[N+](=O)[O-]", "bond_dissociation_enthalpy_ev": 3.721}
{"bond": "C-C", "radicals_formed": "acetyl radical, C[C]=O + [CH2]COC(=O)C=C[N+](=O)[O-]", "bond_dissociation_enthalpy_ev": 3.656}
{"bond": "C-C", "radicals_formed": "[CH2]C(C)=O + [CH2]OC(=O)C=C[N+](=O)[O-]", "bond_dissociation_enthalpy_ev": 3.645}
{"bond": "C-O", "radicals_formed": "[CH2]CC(C)=O + [O]C(=O)C=C[N+](=O)[O-]", "bond_dissociation_enthalpy_ev": 4.000}
{"bond": "C-O", "radicals_formed": "CC(=O)CC[O] + O=[C]C=C[N+](=O)[O-]", "bond_dissociation_enthalpy_ev": 4.029}
{"bond": "C-C", "radicals_formed": "CC(=O)CCO[C]=O + [CH]=C[N+](=O)[O-]", "bond_dissociation_enthalpy_ev": 4.565}
{"bond": "C-H", "radicals_formed": "[CH2]C(=O)CCOC(=O)C=C[N+](=O)[O-] + hydrogen atom, [H]", "bond_dissociation_enthalpy_ev": 4.181}
{"bond": "C-H", "radicals_formed": "CC(=O)[CH]COC(=O)C=C[N+](=O)[O-] + hydrogen atom, [H]", "bond_dissociation_enthalpy_ev": 4.085}
{"bond": "C-H", "radicals_formed": "CC(=O)C[CH]OC(=O)C=C[N+](=O)[O-] + hydrogen atom, [H]", "bond_dissociation_enthalpy_ev": 4.290}
{"bond": "C-H", "radicals_formed": "CC(=O)CCOC(=O)[C]=C[N+](=O)[O-] + hydrogen atom, [H]", "bond_dissociation_enthalpy_ev": 4.897}
{"bond": "C-H", "radicals_formed": "CC(=O)CCOC(=O)C=[C][N+](=O)[O-] + hydrogen atom, [H]", "bond_dissociation_enthalpy_ev": 5.136}
{"bond": "C-N", "radicals_formed": "[CH]=CC(=O)OCCC(C)=O + O=[N+][O-]", "bond_dissociation_enthalpy_ev": 3.030}